## Enthalpies of homolysis (computed, isolated molecules, 298.15 K, from a machine-learned potential, ±2 kJ/mol)

### CC(=O)NC1CCCC1NC(C)=O

bond: radicals formed; enthalpy of homolysis (kJ/mol)
- N-H: CC(=O)[N]C1CCCC1NC(C)=O + [H]; 449.9
- C-N: C[C]=O + CC(=O)NC1CCCC1[NH]; 413.6
- C-H: [CH2]C(=O)NC1CCCC1NC(C)=O + [H]; 412.1
- C-N: CC([NH])=O + CC(=O)NC1[CH]CCC1; 407.9
- C-H: CC(=O)NC1[CH]CCC1NC(C)=O + [H]; 404.9
- C-H: CC(=O)NC1C[CH]CC1NC(C)=O + [H]; 404.0
- C-H: CC(=O)N[C]1CCCC1NC(C)=O + [H]; 381.5
- C-C: [CH3] + CC(=O)NC1CCCC1N[C]=O; 371.7

### NCc1nn[nH]n1

- N-H: NCC1=N[N]N=N1 + [H]; 456.1
- C-C: [CH2]N + [c]1nn[nH]n1; 445.5
- N-H: [NH]Cc1nn[nH]n1 + [H]; 422.6
- C-H: N[CH]c1nn[nH]n1 + [H]; 339.9
- C-N: [NH2] + [CH2]c1nn[nH]n1; 320.4

### CC(=O)NC1CCCCC1c1ccccc1

- C-H: CC(=O)NC1CCCCC1c1cc[c]cc1 + [H]; 472.5
- C-H: CC(=O)NC1CCCCC1c1c[c]ccc1 + [H]; 470.8
- C-H: CC(=O)NC1CCCCC1c1[c]cccc1 + [H]; 470.0
- N-H: CC(=O)[N]C1CCCCC1c1ccccc1 + [H]; 441.5
- C-C: CC(=O)NC1[CH]CCCC1 + [c]1ccccc1; 430.7
- C-H: CC(=O)NC1[CH]CCCC1c1ccccc1 + [H]; 420.1
- C-H: CC(=O)NC1C[CH]CCC1c1ccccc1 + [H]; 415.0
- C-H: CC(=O)NC1CCC[CH]C1c1ccccc1 + [H]; 414.8
- C-H: CC(=O)NC1CC[CH]CC1c1ccccc1 + [H]; 414.5
- C-H: [CH2]C(=O)NC1CCCCC1c1ccccc1 + [H]; 411.6
- C-N: CC([NH])=O + [CH]1CCCCC1c1ccccc1; 406.3
- C-N: C[C]=O + [NH]C1CCCCC1c1ccccc1; 405.9
- C-H: CC(=O)N[C]1CCCCC1c1ccccc1 + [H]; 395.8
- C-H: CC(=O)NC1CCCC[C]1c1ccccc1 + [H]; 379.5
- C-C: [CH3] + O=[C]NC1CCCCC1c1ccccc1; 369.1

### C#CCNC(=O)C(S)CC

- C-H: [C]#CCNC(=O)C(S)CC + [H]; 559.6
- C-C: [C]#C + [CH2]NC(=O)C(S)CC; 486.2
- N-H: C#CC[N]C(=O)C(S)CC + [H]; 452.6
- C-H: C#CCNC(=O)C(S)C[CH2] + [H]; 425.3
- C-H: C#CCNC(=O)C(S)[CH]C + [H]; 415.0
- C-N: C#CC[NH] + CCC(S)[C]=O; 409.3
- C-C: C#CCNC(=O)C([CH2])S + [CH3]; 374.7
- C-H: C#CCNC(=O)[C](S)CC + [H]; 366.9
- S-H: C#CCNC(=O)C([S])CC + [H]; 364.7
- C-N: C#C[CH2] + CCC(S)C([NH])=O; 347.2
- C-H: C#C[CH]NC(=O)C(S)CC + [H]; 345.1
- C-C: C#CCN[C]=O + CC[CH]S; 344.1
- C-C: C#CCNC(=O)[CH]S + [CH2]C; 331.9
- C-S: C#CCNC(=O)[CH]CC + [SH]; 288.8

### CC(=O)C(=O)CC(C)(C)C

- C-H: [CH2]C(C)(C)CC(=O)C(C)=O + [H]; 426.6
- C-H: [CH2]C(=O)C(=O)CC(C)(C)C + [H]; 398.3
- C-H: CC(=O)C(=O)[CH]C(C)(C)C + [H]; 379.2
- C-C: C[C](C)CC(=O)C(C)=O + [CH3]; 358.8
- C-C: [CH3] + CC(C)(C)CC(=O)[C]=O; 351.6
- C-C: CC(=O)[C]=O + [CH2]C(C)(C)C; 351.1
- C-C: [CH2]C(=O)C(C)=O + C[C](C)C; 331.4
- C-C: C[C]=O + CC(C)(C)C[C]=O; 303.6

### O=C(O)c1ccc2ccc(O)nc2c1

- C-H: O=C(O)c1[c]c2nc(O)ccc2cc1 + [H]; 485.2
- C-O: O=C(O)c1ccc2cc[c]nc2c1 + [OH]; 482.5
- C-H: O=C(O)c1ccc2c[c]c(O)nc2c1 + [H]; 480.4
- C-H: O=C(O)c1[c]cc2ccc(O)nc2c1 + [H]; 480.3
- C-H: O=C(O)c1ccc2[c]cc(O)nc2c1 + [H]; 473.9
- C-H: O=C(O)c1c[c]c2ccc(O)nc2c1 + [H]; 473.8
- O-H: [O]C(=O)c1ccc2ccc(O)nc2c1 + [H]; 459.0
- C-O: O=[C]c1ccc2ccc(O)nc2c1 + [OH]; 458.1
- C-C: O=[C]O + Oc1ccc2cc[c]cc2n1; 446.0
- O-H: [O]c1ccc2ccc(C(=O)O)cc2n1 + [H]; 410.6

### C[Si](C)(C)N1CC1F

- C-F: C[Si](C)(C)N1[CH]C1 + [F]; 497.6
- C-H: C[Si](C)(C)N1C[C]1F + [H]; 434.8
- N-Si: C[Si](C)C + FC1C[N]1; 431.0
- C-H: [CH2][Si](C)(C)N1CC1F + [H]; 422.8
- C-H: C[Si](C)(C)N1[CH]C1F + [H]; 422.7
- C-Si: [CH3] + C[Si](C)N1CC1F; 386.8